Computed bonds broken and formed (isolated molecules, 298.15 K, bond dissociation enthalpies in kJ/mol, ±1.9 kJ/mol)

OCCSCCO + ammonia (N) → ethanolamine (NCCO) + OCCS; broken C-S in OCCSCCO 315, N-H in ammonia (N) 449; formed C-N in ethanolamine (NCCO) 369, S-H in OCCS 365; ΔH 764 - 734 = 30 kJ/mol